Calculated positions (Å), relaxed positions (Å), forces (kJ/mol/Å, ±0.9) and work on the way back, half of force times distance (kJ/mol), a distorted molecule. Atoms in the order of the SMILES, hydrogens last

CC(=O)Oc1ncccc1C(C)C:

C1: at (-0.371, -2.730, 2.481); relaxed (-0.279, -2.654, 2.600); force (791.3, 378.0, 887.4); work (103.6)
C2: at (-0.728, -1.656, 1.822); relaxed (-0.685, -1.465, 1.788); force (-123.9, 1124.9, -355.3); work (110.8)
O3: at (-0.955, -0.485, 2.237); relaxed (-1.062, -0.409, 2.212); force (-1.2, -371.1, -62.9); work (-13.3)
O4: at (-0.490, -1.784, 0.462); relaxed (-0.560, -1.738, 0.462); force (-31.8, -159.0, 68.9); work (-2.5)
C5: at (-0.936, -0.793, -0.307); relaxed (-0.988, -0.739, -0.410); force (243.5, 493.8, -286.1); work (21.7)
N6: at (-2.104, -0.894, -0.918); relaxed (-2.178, -0.954, -0.932); force (436.2, -1034.4, 1016.4); work (7.8)
C7: at (-2.534, -0.116, -1.623); relaxed (-2.623, -0.063, -1.822); force (-895.7, 921.3, -1399.7); work (203.5)
C8: at (-1.940, 0.988, -2.278); relaxed (-1.892, 1.052, -2.198); force (398.8, 456.7, 205.2); work (32.4)
C9: at (-0.778, 1.491, -1.599); relaxed (-0.644, 1.248, -1.624); force (-649.3, -1317.6, 414.9); work (111.4)
C10: at (-0.100, 0.359, -0.720); relaxed (-0.147, 0.337, -0.695); force (-206.9, 32.3, 120.8); work (6.0)
C11: at (1.344, 0.539, -0.106); relaxed (1.201, 0.527, -0.046); force (-839.0, -76.3, 681.6); work (80.9)
C12: at (1.271, 1.804, 0.930); relaxed (1.208, 1.787, 0.820); force (-46.5, -42.2, -327.7); work (19.8)
C13: at (2.273, 0.604, -1.057); relaxed (2.314, 0.573, -1.093); force (97.9, -95.5, -994.4); work (21.4)
H14: at (0.647, -2.913, 2.246); relaxed (0.741, -2.939, 2.349); force (83.2, -66.8, -34.4); work (3.0)
H15: at (-0.913, -3.416, 2.340); relaxed (-0.925, -3.495, 2.354); force (-690.7, -976.1, -206.9); work (41.3)
H16: at (-0.378, -2.494, 3.632); relaxed (-0.356, -2.416, 3.655); force (-8.0, -43.2, -212.1); work (-4.2)
H17: at (-3.533, -0.296, -2.318); relaxed (-3.601, -0.258, -2.241); force (145.5, -34.6, 215.9); work (2.7)
H18: at (-2.118, 1.783, -3.059); relaxed (-2.291, 1.750, -2.920); force (-148.8, -176.1, 45.0); work (18.9)
H19: at (-0.103, 2.022, -1.842); relaxed (-0.052, 2.112, -1.895); force (760.6, 786.0, -356.2); work (64.2)
H20: at (1.346, -0.368, 0.618); relaxed (1.387, -0.331, 0.600); force (80.0, 118.6, -126.5); work (5.0)
H21: at (2.232, 1.892, 1.365); relaxed (2.170, 1.898, 1.319); force (79.7, 40.9, 57.0); work (-3.7)
H22: at (0.982, 2.702, 0.321); relaxed (1.044, 2.675, 0.208); force (67.6, -52.5, 48.4); work (0.1)
H23: at (0.482, 1.711, 1.635); relaxed (0.424, 1.739, 1.574); force (-42.1, -56.2, 68.5); work (-1.7)
H24: at (3.167, 0.672, -0.705); relaxed (3.284, 0.684, -0.608); force (557.4, 69.0, 207.7); work (43.1)
H25: at (2.380, -0.391, -1.801); relaxed (2.329, -0.336, -1.691); force (-67.8, 229.6, 182.1); work (18.1)
H26: at (2.145, 1.493, -1.822); relaxed (2.181, 1.419, -1.767); force (10.1, -149.6, 142.4); work (9.6)

Sum of the work: 899.9 kJ/mol. Energy above the relaxed shape: 848.8 kJ/mol